Distorted molecules, calculated positions (Å), displacements from the relaxed shape (Å), forces (eV/Å, ±0.009) and work on the way back, half of force times distance (eV). Atoms in the order of the SMILES, hydrogens last

## CC#CCCc1ccc([N+](=O)[O-])cc1

atom  x (Å)   y (Å)   z (Å)   dx (Å)  dy (Å)  dz (Å)  Fx (eV/Å)  Fy (eV/Å)  Fz (eV/Å)  work (eV)
C1    0.872   3.511   1.536   0.008   -0.007  0.001   1.445      1.375      0.764      -0.001
C2    -0.248  2.679   1.232   0.014   0.024   0.039   -4.725     -3.621     -1.814     0.112
C3    -1.216  1.937   0.880   -0.023  -0.009  -0.019  5.155      4.064      1.874      0.095
C4    -2.280  1.067   0.544   0.008   0.025   -0.008  -1.194     -1.308     -0.357     0.020
C5    -1.982  -0.407  0.899   -0.012  0.015   -0.001  0.823      -0.555     -0.346     0.009
C6    -0.747  -0.939  0.142   0.043   0.000   0.014   -2.712     0.564      -0.856     0.064
C7    -0.972  -1.359  -1.192  -0.018  0.049   -0.016  2.684      -0.724     0.999      0.050
C8    0.133   -1.842  -1.892  0.003   0.001   0.032   -0.858     0.121      -1.444     0.024
C9    1.398   -1.780  -1.351  0.010   0.024   -0.008  0.147      -0.452     -0.286     0.004
N10   2.547   -2.255  -2.139  0.004   0.005   -0.016  -0.207     0.332      0.243      0.002
O11   3.638   -2.190  -1.587  -0.004  0.029   0.001   0.021      -0.225     -0.434     0.004
O12   2.333   -2.648  -3.276  -0.006  0.006   -0.014  0.260      -0.040     0.163      0.002
C13   1.617   -1.341  -0.084  0.026   0.006   -0.033  -0.688     0.867      1.682      0.034
C14   0.502   -0.910  0.684   0.011   0.004   0.005   1.114      -0.532     -1.118     -0.002
H15   1.831   2.989   1.319   0.022   -0.026  -0.014  -0.616     0.313      0.211      0.012
H16   0.876   4.455   0.935   0.039   0.020   -0.013  -0.100     -0.784     0.448      0.013
H17   0.872   3.816   2.623   0.030   0.028   0.034   0.060      -0.343     -1.106     0.023
H18   -3.192  1.365   1.053   0.002   0.018   -0.025  -0.147     0.065      0.159      0.002
H19   -2.508  1.128   -0.518  -0.011  0.008   -0.001  0.064      0.027      -0.170     0.000
H20   -2.843  -1.051  0.640   0.005   -0.022  -0.038  0.319      0.416      0.230      0.008
H21   -1.770  -0.487  1.965   0.005   0.011   -0.005  -0.238     0.017      0.053      0.001
H22   -1.918  -1.451  -1.628  0.026   -0.015  -0.016  -1.295     0.150      -0.372     0.015
H23   0.052   -2.214  -2.922  0.033   -0.004  0.009   -0.111     0.146      0.573      0.000
H24   2.608   -1.291  0.317   0.021   0.045   -0.045  0.280      -0.066     0.094      0.001
H25   0.576   -0.528  1.667   -0.054  0.020   -0.019  0.520      0.192      0.809      0.020

Sum of the work: 0.509 eV. Energy above the relaxed shape: 0.519 eV

## CO/C=C/C=C/c1ccc(C(F)(F)F)cc1

atom  x (Å)   y (Å)   z (Å)   dx (Å)  dy (Å)  dz (Å)  Fx (eV/Å)  Fy (eV/Å)  Fz (eV/Å)  work (eV)
C1    -1.729  3.342   4.233   0.000   0.000   0.000   -0.002     0.014      0.012      0.000
O2    -1.890  3.895   2.939   0.000   0.000   0.000   0.002      0.003      0.009      0.000
C3    -1.478  3.127   1.914   0.000   0.000   0.000   0.005      -0.019     -0.027     0.000
C4    -0.930  1.900   1.972   0.000   0.000   0.000   -0.007     0.003      0.030      0.000
C5    -0.545  1.202   0.766   0.000   0.000   0.000   -0.010     0.027      -0.032     0.000
C6    -0.015  -0.034  0.756   0.000   0.000   0.000   0.014      -0.017     0.009      0.000
C7    0.387   -0.794  -0.427  0.000   0.000   0.000   -0.002     -0.023     0.044      0.000
C8    0.400   -0.252  -1.717  0.000   0.000   0.000   0.013      -0.107     -0.068     0.000
C9    0.777   -1.018  -2.810  0.000   0.000   0.000   0.066      0.039      -0.241     0.000
C10   1.156   -2.345  -2.630  0.000   0.000   0.000   0.006      -0.095     1.519      0.000
C11   1.642   -3.229  -3.675  0.038   -0.052  0.117   -1.242     1.876      -5.089     0.370
F12   2.941   -3.297  -3.831  0.000   0.000   0.000   0.804      -0.435     0.745      0.000
F13   1.228   -2.656  -4.963  0.000   0.000   0.000   0.414      -0.546     1.806      0.000
F14   1.112   -4.421  -3.732  0.000   0.000   0.000   0.086      -0.858     0.831      0.000
C15   1.160   -2.900  -1.356  0.000   0.000   0.000   -0.162     0.247      0.311      0.000
C16   0.778   -2.129  -0.270  0.000   0.000   0.000   -0.017     -0.031     0.126      0.000
H17   -2.113  4.080   4.929   0.000   0.000   0.000   0.005      -0.007     -0.007     0.000
H18   -0.676  3.148   4.442   0.000   0.000   0.000   0.001      -0.001     -0.001     0.000
H19   -2.294  2.414   4.329   0.000   0.000   0.000   -0.004     -0.005     0.001      0.000
H20   -1.643  3.626   0.969   0.000   0.000   0.000   0.004      0.001      0.000      0.000
H21   -0.766  1.403   2.918   0.000   0.000   0.000   -0.003     0.003      -0.016     0.000
H22   -0.714  1.727   -0.169  0.000   0.000   0.000   0.003      -0.011     0.014      0.000
H23   0.123   -0.540  1.705   0.000   0.000   0.000   0.003      -0.010     0.007      0.000
H24   0.119   0.779   -1.876  0.000   0.000   0.000   -0.002     -0.012     -0.012     0.000
H25   0.779   -0.587  -3.800  0.000   0.000   0.000   0.019      -0.044     0.012      0.000
H26   1.451   -3.931  -1.217  0.000   0.000   0.000   0.009      -0.009     0.023      0.000
H27   0.776   -2.565  0.721   0.000   0.000   0.000   -0.003     0.015      -0.007     0.000

Sum of the work: 0.370 eV. Energy above the relaxed shape: 0.402 eV

## C=CCc1ccnc(Cc2ccccc2)n1

atom  x (Å)   y (Å)   z (Å)   dx (Å)  dy (Å)  dz (Å)  Fx (eV/Å)  Fy (eV/Å)  Fz (eV/Å)  work (eV)
C1    -3.696  2.326   0.426   -0.044  0.020   0.025   4.090      -1.280     1.058      0.090
C2    -2.760  1.437   0.861   -0.018  -0.046  -0.057  2.079      1.618      0.618      0.074
C3    -2.995  -0.007  1.231   0.008   -0.048  -0.012  0.293      0.397      -0.209     0.007
C4    -1.984  -0.941  0.499   0.051   -0.091  -0.018  -0.373     3.507      4.196      0.207
C5    -2.339  -1.555  -0.599  0.067   0.049   -0.009  -2.476     -3.992     -4.590     0.160
C6    -1.377  -2.398  -1.224  0.042   -0.031  -0.034  1.334      1.976      2.342      0.042
N7    -0.086  -2.360  -0.725  0.073   0.027   0.027   -2.835     -1.751     -3.312     0.172
C8    0.145   -1.614  0.325   0.043   0.007   0.013   -1.320     -0.587     -0.795     0.036
C9    1.500   -1.637  0.711   -0.028  -0.069  -0.072  3.612      2.505      3.038      0.246
C10   2.309   -0.430  0.123   0.061   -0.013  0.001   -1.960     -2.190     0.090      0.045
C11   2.782   -0.593  -1.172  0.013   -0.033  -0.008  0.770      4.237      1.590      0.071
C12   3.356   0.605   -1.744  -0.042  0.097   0.049   -0.313     -10.948    -5.750     0.665
C13   3.463   1.697   -1.167  -0.049  -0.036  -0.023  1.858      9.226      2.197      0.237
C14   2.987   1.880   0.084   -0.002  -0.004  -0.052  -2.186     -0.947     3.961      0.099
C15   2.321   0.761   0.799   -0.039  -0.053  0.035   3.525      2.978      -5.249     0.240
N16   -0.738  -0.937  1.013   0.040   -0.078  0.044   -1.084     0.694      0.281      0.043
H17   -4.652  2.077   0.214   0.006   0.106   0.026   -2.839     -0.820     -0.530     0.059
H18   -3.345  3.295   0.226   0.068   -0.041  0.045   0.061      1.173      -0.197     0.026
H19   -1.633  1.827   1.098   0.104   -0.010  -0.020  -2.856     -0.890     -0.780     0.136
H20   -4.051  -0.146  1.034   -0.023  0.075   0.055   -0.103     -0.826     -0.505     0.044
H21   -2.921  -0.091  2.314   -0.055  0.033   0.001   0.487      -0.195     0.048      0.017
H22   -3.445  -1.652  -0.955  -0.025  -0.054  0.007   2.183      0.597      0.702      0.041
H23   -1.650  -3.016  -2.054  -0.012  -0.029  -0.003  0.351      -0.315     -0.281     -0.003
H24   1.502   -1.451  1.815   -0.033  -0.013  -0.048  0.266      -0.501     -0.671     -0.015
H25   2.038   -2.525  0.472   0.025   -0.017  -0.056  -0.058     -0.751     -0.160     -0.010
H26   2.734   -1.547  -1.552  0.062   -0.036  0.119   0.055      -1.599     -1.469     0.057
H27   3.803   0.437   -2.733  -0.001  0.054   0.054   -0.275     0.313      0.251      -0.015
H28   3.962   2.586   -1.674  -0.042  0.024   -0.043  -0.693     -1.302     0.654      0.015
H29   3.069   2.871   0.555   -0.005  0.038   -0.092  -0.104     -0.648     -0.067     0.009
H30   1.988   0.928   1.721   0.039   -0.007  -0.036  -1.490     0.318      3.541      0.094

Sum of the work: 2.888 eV. Energy above the relaxed shape: 2.824 eV